Relaxed molecules: computed positions (Å); atoms in no particular order

11
C5H5N
N -1.913 0.705 0.824
C -3.020 1.083 0.810
H -0.215 0.932 -1.215
H -0.784 -0.726 -1.117
H 0.070 0.985 1.267
C -0.566 0.241 0.791
H -0.502 -0.681 1.364
C 1.257 -0.472 -0.692
C 2.396 -0.863 -0.684
H 3.400 -1.210 -0.696
C -0.122 0.004 -0.651

Bonds of each atom but hydrogen, with their lengths:
N1: C2 1.170, C6 1.425
C2: N1 1.170
C6: N1 1.425, H5 1.088, H7 1.087, C11 1.527
C8: C9 1.204, C11 1.459
C9: C8 1.204, H10 1.062
C11: H3 1.090, H4 1.090, C6 1.527, C8 1.459

Triple bonds: N1#C2, C8#C9

SMILES: [C-]#[N+]CCC#C

Atoms in the order of the SMILES: C2, N1, C6, C11, C8, C9

---

22
C9H8BrFO3
Br -2.811 4.448 -0.886
H -0.938 3.668 0.532
C -0.001 -1.279 -0.172
H -1.220 -1.372 -1.935
F 3.111 -2.601 2.149
C 0.973 -1.648 2.012
O -1.615 1.440 0.390
C -1.105 1.534 -0.692
C 2.205 -2.261 0.014
C -1.000 3.840 -0.535
O -0.697 2.686 -1.265
C -1.116 -0.774 -1.034
H 3.098 -2.678 -0.426
H 0.933 -1.596 3.089
H -2.059 -0.749 -0.494
C 1.145 -1.814 -0.762
C 2.093 -2.168 1.390
H -0.339 4.619 -0.888
H 1.209 -1.878 -1.840
H -0.955 -0.771 1.677
O -0.832 0.554 -1.539
C -0.076 -1.199 1.217

Bonds of each atom but hydrogen, with their lengths:
Br1: C10 1.942
C3: C12 1.497, C16 1.396, C22 1.393
F5: C17 1.342
C6: H14 1.079, C17 1.383, C22 1.391
O7: C8 1.200
C8: O7 1.200, O11 1.350, O21 1.324
C9: H13 1.079, C16 1.388, C17 1.384
C10: Br1 1.942, H2 1.083, O11 1.399, H18 1.081
O11: C8 1.350, C10 1.399
C12: C3 1.497, H4 1.086, H15 1.087, O21 1.449
C16: C3 1.396, C9 1.388, H19 1.082
C17: F5 1.342, C6 1.383, C9 1.384
O21: C8 1.324, C12 1.449
C22: C3 1.393, C6 1.391, H20 1.080

Double bond: O7=C8
Aromatic bonds: C3:C16, C3:C22, C6:C17, C6:C22, C9:C16, C9:C17

SMILES: O=C(OCBr)OCc1ccc(F)cc1

Atoms in the order of the SMILES: O7, C8, O11, C10, Br1, O21, C12, C3, C16, C9, C17, F5, C6, C22

---

32
C13H15NO3
N -0.020 -4.931 1.745
C -0.470 0.792 -1.323
C 0.792 -0.017 -1.054
H -0.799 -4.922 2.383
O -1.005 3.163 -0.913
O -0.768 2.055 1.020
H -0.125 2.501 -2.565
H 1.496 -2.533 -1.829
C -0.090 -1.332 0.899
C 0.791 -3.721 -0.198
C 1.712 0.995 -0.356
O -1.598 0.389 -1.411
H -2.018 4.899 0.728
H 2.761 0.732 -0.475
H 1.482 1.005 0.707
H 1.140 -4.650 -0.631
C -1.298 2.927 0.375
H -3.257 3.726 0.303
C 1.377 2.360 -0.987
H 1.479 3.177 -0.276
C -0.297 -2.524 1.575
H -0.805 -2.521 2.531
H 2.044 2.567 -1.822
C 0.563 -1.312 -0.335
H -0.450 -0.406 1.329
C 0.140 -3.736 1.034
C 0.994 -2.521 -0.869
H -0.044 -5.751 1.162
H 1.207 -0.231 -2.048
C -2.344 3.872 0.876
C -0.062 2.263 -1.506
H -2.529 3.682 1.926

Bonds of each atom but hydrogen, with their lengths:
N1: H4 1.007, C26 1.400, H28 1.006
C2: C3 1.523, O12 1.201, C31 1.537
C3: C2 1.523, C11 1.535, C24 1.499, H29 1.098
O5: C17 1.342, C31 1.432
O6: C17 1.207
C9: C21 1.386, C24 1.396, H25 1.083
C10: H16 1.083, C26 1.394, C27 1.390
C11: C3 1.535, H14 1.088, H15 1.088, C19 1.541
O12: C2 1.201
C17: O5 1.342, O6 1.207, C30 1.496
C19: C11 1.541, H20 1.088, H23 1.089, C31 1.533
C21: C9 1.386, H22 1.083, C26 1.397
C24: C3 1.499, C9 1.396, C27 1.390
C26: N1 1.400, C10 1.394, C21 1.397
C27: H8 1.083, C10 1.390, C24 1.390
C30: H13 1.088, C17 1.496, H18 1.088, H32 1.083
C31: C2 1.537, O5 1.432, H7 1.087, C19 1.533

Double bonds: C2=O12, O6=C17
Aromatic bonds: C9:C21, C9:C24, C10:C26, C10:C27, C21:C26, C24:C27

SMILES: CC(=O)O[C@H]1CC[C@@H](c2ccc(N)cc2)C1=O

Atoms in the order of the SMILES: C30, C17, O6, O5, C31, C19, C11, C3, C24, C27, C10, C26, N1, C21, C9, C2, O12

---

24
C7H10O7
O 0.746 -2.093 0.170
C -0.286 -1.297 0.476
H -1.537 1.024 -0.438
O 1.999 0.156 -0.739
H -3.313 -1.471 -0.471
H 4.492 1.018 -0.715
O -4.609 0.931 -0.105
C 4.204 1.143 0.325
H 1.824 -1.565 1.864
C 2.493 -0.431 0.184
O -0.266 -0.417 1.295
H -4.368 2.873 -1.254
O 3.608 -0.063 0.821
H 5.074 1.314 0.948
H 3.501 1.967 0.407
O -1.322 -1.666 -0.267
C -3.623 1.253 -0.715
H 2.658 -2.517 0.617
H -2.164 0.259 -1.884
H -2.662 -0.696 0.983
C -2.503 -0.868 -0.077
O -3.528 2.417 -1.386
C -2.369 0.439 -0.829
C 1.955 -1.709 0.793

Bonds of each atom but hydrogen, with their lengths:
O1: C2 1.339, C24 1.413
C2: O1 1.339, O11 1.202, O16 1.327
O4: C10 1.200
O7: C17 1.203
C8: H6 1.086, O13 1.434, H14 1.084, H15 1.086
C10: O4 1.200, O13 1.336, C24 1.514
O11: C2 1.202
O13: C8 1.434, C10 1.336
O16: C2 1.327, C21 1.438
C17: O7 1.203, O22 1.347, C23 1.499
C21: H5 1.084, O16 1.438, H20 1.086, C23 1.514
O22: H12 0.965, C17 1.347
C23: H3 1.090, C17 1.499, H19 1.090, C21 1.514
C24: O1 1.413, H9 1.089, C10 1.514, H18 1.085

Double bonds: C2=O11, O4=C10, O7=C17

SMILES: COC(=O)COC(=O)OCCC(=O)O

Atoms in the order of the SMILES: C8, O13, C10, O4, C24, O1, C2, O11, O16, C21, C23, C17, O7, O22

---

22
C9H10O2S
C 1.078 3.548 1.348
C -0.293 -3.842 -0.615
C -0.747 -1.912 -1.630
H 0.090 3.581 1.800
H 1.748 2.896 1.905
C -0.594 -1.696 -0.298
C -0.550 -3.317 -1.835
C -0.625 -0.482 0.545
H 1.611 -0.355 0.408
C 0.775 0.158 0.878
H -0.968 -1.163 -2.369
H -0.598 -3.858 -2.764
H 1.500 4.547 1.275
H -1.226 -0.656 1.439
S 0.907 2.928 -0.334
C 0.244 1.363 0.129
H 0.973 0.304 1.939
C -0.938 0.813 -0.179
H -0.089 -4.836 -0.267
O -0.316 -2.870 0.340
H -1.791 1.163 -0.739
O -0.192 3.684 -0.973

Bonds of each atom but hydrogen, with their lengths:
C1: H4 1.087, H5 1.088, H13 1.087, S15 1.801
C2: C7 1.353, H19 1.073, O20 1.363
C3: C6 1.358, C7 1.433, H11 1.075
C6: C3 1.358, C8 1.478, O20 1.365
C7: C2 1.353, C3 1.433, H12 1.076
C8: C6 1.478, C10 1.575, H14 1.091, C18 1.516
C10: C8 1.575, H9 1.088, C16 1.515, H17 1.089
S15: C1 1.801, C16 1.762, O22 1.479
C16: C10 1.515, S15 1.762, C18 1.340
C18: C8 1.516, C16 1.340, H21 1.079
O20: C2 1.363, C6 1.365
O22: S15 1.479

Double bonds: S15=O22, C16=C18
Aromatic bonds: C2:C7, C2:O20, C3:C6, C3:C7, C6:O20

SMILES: C[S@](=O)C1=C[C@@H](c2ccco2)C1

Atoms in the order of the SMILES: C1, S15, O22, C16, C18, C8, C6, C3, C7, C2, O20, C10

---

33
C17H16
H -0.117 3.603 0.049
C 1.816 1.745 0.528
C -0.426 2.577 -0.112
H -0.227 0.473 -1.843
C -0.716 -1.404 1.967
H -1.715 -3.488 -0.507
C -1.583 -2.575 0.054
C -2.491 1.084 -0.262
H -0.180 -1.407 2.905
C 0.627 0.568 -1.188
H -2.614 -1.367 -1.390
C -0.889 -2.589 1.259
C -1.753 2.353 -0.148
C 2.795 -0.237 -0.458
H 1.615 -1.149 -1.999
H -2.389 3.228 -0.083
H -4.330 0.204 -0.835
C 1.672 -0.342 -1.279
H 1.880 2.566 1.231
C -1.924 -0.185 0.260
H -1.078 0.710 2.016
H -4.168 2.020 -1.145
C 3.906 -1.245 -0.530
H 4.880 -0.763 -0.450
H -0.484 -3.514 1.642
C -3.732 1.101 -0.780
C 2.854 0.830 0.439
H 3.874 -1.796 -1.467
H 3.826 -1.966 0.284
H 3.725 0.944 1.072
C -2.097 -1.381 -0.439
C -1.227 -0.211 1.469
C 0.671 1.613 -0.264

Bonds of each atom but hydrogen, with their lengths:
C2: H19 1.083, C27 1.387, C33 1.398
C3: H1 1.084, C13 1.346, C33 1.468
C5: H9 1.080, C12 1.391, C32 1.390
C7: H6 1.080, C12 1.391, C31 1.390
C8: C13 1.472, C20 1.485, C26 1.345
C10: H4 1.080, C18 1.389, C33 1.396
C12: C5 1.391, C7 1.391, H25 1.080
C13: C3 1.346, C8 1.472, H16 1.084
C14: C18 1.395, C23 1.502, C27 1.395
C18: C10 1.389, C14 1.395, H15 1.083
C20: C8 1.485, C31 1.396, C32 1.396
C23: C14 1.502, H24 1.090, H28 1.087, H29 1.090
C26: C8 1.345, H17 1.079, H22 1.081
C27: C2 1.387, C14 1.395, H30 1.083
C31: C7 1.390, H11 1.083, C20 1.396
C32: C5 1.390, C20 1.396, H21 1.082
C33: C2 1.398, C3 1.468, C10 1.396

Double bonds: C3=C13, C8=C26
Aromatic bonds: C2:C27, C2:C33, C5:C12, C5:C32, C7:C12, C7:C31, C10:C18, C10:C33, C14:C18, C14:C27, C20:C31, C20:C32

SMILES: C=C(/C=C\c1ccc(C)cc1)c1ccccc1

Atoms in the order of the SMILES: C26, C8, C13, C3, C33, C2, C27, C14, C23, C18, C10, C20, C32, C5, C12, C7, C31

---

26
C8H15NO2
H -0.021 -0.722 1.669
C -2.032 -0.959 0.782
H -2.420 1.771 0.792
H 3.039 0.948 0.610
H -0.623 0.252 -1.183
C 2.101 0.425 0.781
H -4.031 1.117 0.534
O 1.451 -1.706 -2.200
H 2.936 -0.628 -3.029
C -0.038 0.099 -0.282
O -3.003 -0.474 2.904
N 1.232 0.637 -0.354
H 2.318 -0.635 0.962
H 2.668 1.383 -1.655
H -3.629 1.845 2.105
H -2.135 -1.995 1.100
H 1.128 0.936 -2.398
C -2.797 -0.097 1.772
H -2.460 -0.844 -0.216
C 1.871 0.636 -1.659
H 0.985 -1.788 -1.362
H 3.210 -1.026 -1.334
H 1.632 0.830 1.677
C -0.587 -0.541 0.765
C 2.450 -0.714 -2.058
C -3.245 1.253 1.280

Bonds of each atom but hydrogen, with their lengths:
C2: H16 1.089, C18 1.519, H19 1.092, C24 1.504
C6: H4 1.087, N12 1.445, H13 1.097, H23 1.089
O8: H21 0.962, C25 1.415
C10: H5 1.085, N12 1.381, C24 1.344
O11: C18 1.211
N12: C6 1.445, C10 1.381, C20 1.453
C18: C2 1.519, O11 1.211, C26 1.505
C20: N12 1.453, H14 1.092, H17 1.090, C25 1.522
C24: H1 1.082, C2 1.504, C10 1.344
C25: O8 1.415, H9 1.089, C20 1.522, H22 1.095
C26: H3 1.090, H7 1.092, H15 1.086, C18 1.505

Double bonds: C10=C24, O11=C18

SMILES: CC(=O)C/C=C/N(C)CCO

Atoms in the order of the SMILES: C26, C18, O11, C2, C24, C10, N12, C6, C20, C25, O8